**Computed conformers (isolated molecules, atoms numbered as in the SMILES, hydrogens last, from a machine-learned potential, ±0.4 kJ/mol)**

CP(C)(=O)CBr:

| conformer | shape | relative energy (kJ/mol) |
| --- | --- | --- |
| 1 | C1-P2-C5-Br6 56° | 0.00 |
| 2 | C1-P2-C5-Br6 172° | 9.16 |

14
CP(C)(=O)CBr conformer 1, 0.00 kJ/mol
C -0.01 0.35 1.63
P -0.62 0.16 -0.05
C -0.32 -1.56 -0.49
O -2.01 0.61 -0.25
C 0.50 1.13 -1.10
Br 2.37 0.65 -0.93
H -0.64 -0.24 2.29
H -0.09 1.40 1.91
H 1.03 0.03 1.72
H -0.62 -1.71 -1.53
H -0.95 -2.18 0.14
H 0.72 -1.83 -0.36
H 0.41 2.18 -0.83
H 0.22 1.00 -2.14

14
CP(C)(=O)CBr conformer 2, 9.16 kJ/mol
C -1.11 1.23 -0.39
P -0.22 -0.34 -0.46
C -0.43 -1.09 1.15
O -0.60 -1.19 -1.60
C 1.52 0.21 -0.50
Br 2.73 -1.28 -0.34
H -0.94 1.78 -1.31
H -2.17 1.01 -0.31
H -0.80 1.83 0.46
H 0.15 -2.01 1.19
H -0.11 -0.42 1.95
H -1.48 -1.33 1.29
H 1.74 0.90 0.31
H 1.72 0.69 -1.45

C#CN(C(=O)CCSc1ccc(OC)nc1)c1nc[nH]c1[N+](=O)[O-]:

| conformer | shape | relative energy (kJ/mol) |
| --- | --- | --- |
| 1 | C2-N3-C4-O5 169°; N3-C4-C6-C7 145°; C4-C6-C7-S8 -69°; C6-C7-S8-C9 -69°; C7-S8-C9-C10 -79° | 0.00 |
| 2 | C2-N3-C4-O5 172°; N3-C4-C6-C7 -163°; C4-C6-C7-S8 68°; C6-C7-S8-C9 60°; C7-S8-C9-C10 75° | 1.56 |
| 3 | C2-N3-C4-O5 173°; N3-C4-C6-C7 179°; C4-C6-C7-S8 -179°; C6-C7-S8-C9 65°; C7-S8-C9-C10 77° | 1.67 |
| 4 | C2-N3-C4-O5 -172°; N3-C4-C6-C7 175°; C4-C6-C7-S8 180°; C6-C7-S8-C9 64°; C7-S8-C9-C10 -100° | 2.96 |
| 5 | C2-N3-C4-O5 175°; N3-C4-C6-C7 -67°; C4-C6-C7-S8 -52°; C6-C7-S8-C9 141°; C7-S8-C9-C10 -76° | 10.29 |